Reaction thermochemistry, computed (gas phase, 298.15 K, machine-learned potential, ±3 kJ/mol)

reaction: type; reaction enthalpy (kJ/mol); ΔG (kJ/mol)
CC(=O)NC1CCCC1S(C)(=O)=O + ClCl = CC(=O)NC1C(Cl)CCC1S(C)(=O)=O + Cl: chlorination of a saturated carbon; -128.6; -124.8
CC(=O)NC1CCCC1S(C)(=O)=O + C = CC + CS(=O)(=O)C1CCCC1NC=O: exchange of groups with methane; 38.6; 37.8
CC(=O)NC1CCCC1S(C)(=O)=O + ClCl = CS(=O)(=O)C1CCCC1NC(=O)CCl + Cl: chlorination of a saturated carbon; -112.3; -106.6
CC(=O)NC1CCCC1S(C)(=O)=O + O = CC(=O)O + CS(=O)(=O)C1CCCC1N: hydrolysis of the C(=O)-N bond; 27.2; 20.8
CC(=O)OC1CCCC1Br + ClCl = CC(=O)OC1CC(Cl)CC1Br + Cl: chlorination of a saturated carbon; -122.7; -118.8
CC(=O)OC1CCCC1Br = CC(=O)OC1=CCCC1 + Br: loss of hydrogen bromide; 76.2; 30.2
CC(=O)OC1CCCC1Br = CC(=O)OC1C=CCC1 + Br: loss of hydrogen bromide; 66.8; 21.4
CC(=O)OC1CCCC1Br + Cl = CC(=O)OC1CCCC1Cl + Br: exchange of bromine for chlorine; 8.6; 8.1